Conformers, computed (gas phase, atoms numbered as in the SMILES, hydrogens last, ±0.4 kJ/mol)

C/C(=N/c1ccnc(C)c1)[C@@H]1NCS[C@@H]2SCN[C@@H]21:

| conformer | shape | energy above the lowest (kJ/mol) |
| --- | --- | --- |
| 1 | C2-N3-C4-C5 87°; C1-C2-C11-N12 32°; C2 on C11 equatorial; S16 on C15 equatorial; N18 on C19 axial | 0.0 |
| 2 | C2-N3-C4-C5 -96°; C1-C2-C11-N12 32°; C2 on C11 equatorial; S16 on C15 equatorial; N18 on C19 axial | 0.4 |
| 3 | C2-N3-C4-C5 -98°; C1-C2-C11-N12 32°; C2 on C11 equatorial; S16 on C15 equatorial; N18 on C19 axial | 0.5 |

C/C(=N/c1ccnc(C)c1)[C@@H]1NCS[C@H]2SCN[C@@H]21:

| conformer | shape | energy above the lowest (kJ/mol) |
| --- | --- | --- |
| 1 | C2-N3-C4-C5 77°; C1-C2-C11-N12 45° | 0.0 |
| 2 | C2-N3-C4-C5 -103°; C1-C2-C11-N12 49° | 0.3 |
| 3 | C2-N3-C4-C5 106°; C1-C2-C11-N12 52° | 7.1 |
| 4 | C2-N3-C4-C5 -86°; C1-C2-C11-N12 49° | 7.6 |

C/C(=N/c1ccnc(C)c1)[C@@H]1NCS[C@H]2SCN[C@H]21:

| conformer | shape | energy above the lowest (kJ/mol) |
| --- | --- | --- |
| 1 | C2-N3-C4-C5 -106°; C1-C2-C11-N12 30° | 0.0 |
| 2 | C2-N3-C4-C5 -93°; C1-C2-C11-N12 -130° | 1.1 |
| 3 | C2-N3-C4-C5 105°; C1-C2-C11-N12 109°; C2 on C11 axial; S16 on C15 equatorial; N18 on C19 axial | 5.6 |
| 4 | C2-N3-C4-C5 -82°; C1-C2-C11-N12 109°; C2 on C11 axial; S16 on C15 equatorial; N18 on C19 axial | 5.9 |
| 5 | C2-N3-C4-C5 113°; C1-C2-C11-N12 127°; C2 on C11 axial; S16 on C15 equatorial; N18 on C19 axial | 8.3 |